Bonds broken and formed (calculated, gas phase, 298.15 K, bond dissociation enthalpies in kJ/mol, machine-learned potential, ±3 kJ/mol):

C(=Cc1ccccc1)OCc1ccco1 + C -> CCc1ccco1 + OC=Cc1ccccc1: ΔH -32 kJ/mol
  broken: C-O in C(=Cc1ccccc1)OCc1ccco1 165, C-H in C 438
  formed: C-C in CCc1ccco1 312, O-H in OC=Cc1ccccc1 323